# Calculated bond strengths of Cc1ccc(CO[SiH2]c2ccc(C#N)cc2)cc1 (isolated molecules, 298.15 K, from a machine-learned potential, ±0.03 eV)

{"bond": "C-H", "radicals_formed": "Cc1ccc([CH]O[SiH2]c2ccc(C#N)cc2)cc1 + [H] (hydrogen atom)", "bond_dissociation_enthalpy_ev": 3.745}
{"bond": "C-O", "radicals_formed": "[CH2]c1ccc(C)cc1 + N#Cc1ccc([SiH2][O])cc1", "bond_dissociation_enthalpy_ev": 3.770}
{"bond": "C-H", "radicals_formed": "[CH2]c1ccc(CO[SiH2]c2ccc(C#N)cc2)cc1 + [H] (hydrogen atom)", "bond_dissociation_enthalpy_ev": 3.886}
{"bond": "Si-H", "radicals_formed": "Cc1ccc(CO[SiH]c2ccc(C#N)cc2)cc1 + [H] (hydrogen atom)", "bond_dissociation_enthalpy_ev": 4.081}
{"bond": "C-C", "radicals_formed": "Cc1cc[c]cc1 + [CH2]O[SiH2]c1ccc(C#N)cc1", "bond_dissociation_enthalpy_ev": 4.486}
{"bond": "C-C", "radicals_formed": "[CH3] (methyl radical) + N#Cc1ccc([SiH2]OCc2cc[c]cc2)cc1", "bond_dissociation_enthalpy_ev": 4.530}
{"bond": "C-Si", "radicals_formed": "Cc1ccc(CO[SiH2])cc1 + N#Cc1cc[c]cc1", "bond_dissociation_enthalpy_ev": 4.546}
{"bond": "C-H", "radicals_formed": "Cc1ccc(CO[SiH2]c2[c]cc(C#N)cc2)cc1 + [H] (hydrogen atom)", "bond_dissociation_enthalpy_ev": 4.854}
{"bond": "C-H", "radicals_formed": "Cc1c[c]c(CO[SiH2]c2ccc(C#N)cc2)cc1 + [H] (hydrogen atom)", "bond_dissociation_enthalpy_ev": 4.882}
{"bond": "C-H", "radicals_formed": "Cc1[c]cc(CO[SiH2]c2ccc(C#N)cc2)cc1 + [H] (hydrogen atom)", "bond_dissociation_enthalpy_ev": 4.888}
{"bond": "C-H", "radicals_formed": "Cc1ccc(CO[SiH2]c2c[c]c(C#N)cc2)cc1 + [H] (hydrogen atom)", "bond_dissociation_enthalpy_ev": 4.946}
{"bond": "O-Si", "radicals_formed": "Cc1ccc(C[O])cc1 + N#Cc1ccc([SiH2])cc1", "bond_dissociation_enthalpy_ev": 5.050}
{"bond": "C-C", "radicals_formed": "Cc1ccc(CO[SiH2]c2cc[c]cc2)cc1 + [C]#N", "bond_dissociation_enthalpy_ev": 5.815}